# Computed geometry of CCO/C(=N\c1ccccc1S(N)(=O)=O)c1ccncc1, C14H15N3O3S (isolated molecules, Å, at the energy minimum)

36
CCO/C(=N\c1ccccc1S(N)(=O)=O)c1ccncc1 C14H15N3O3S
C 0.0817 -2.7914 0.2998
C 1.4104 -2.1941 0.6973
O 1.2624 -0.7924 1.0184
C 0.9803 0.0429 -0.0008
N 0.0936 0.9516 0.0796
C -0.7445 1.0329 1.2081
C -0.2681 1.2778 2.4938
C -1.1579 1.4285 3.5501
C -2.5303 1.3360 3.3417
C -3.0184 1.1023 2.0621
C -2.1287 0.9584 1.0043
S -2.7587 0.6622 -0.6209
N -2.1899 1.8833 -1.5461
O -2.1566 -0.5350 -1.1138
O -4.1758 0.8080 -0.5692
C 1.7734 -0.0719 -1.2485
C 1.1380 -0.0316 -2.4842
C 1.9207 -0.1150 -3.6306
N 3.2518 -0.2217 -3.6164
C 3.8461 -0.2608 -2.4208
C 3.1588 -0.2018 -1.2156
H -0.6506 -2.6533 1.0927
H 0.2005 -3.8581 0.1127
H -0.3089 -2.3228 -0.6028
H 2.1562 -2.3156 -0.0874
H 1.7941 -2.6326 1.6140
H 0.7978 1.3487 2.6539
H -0.7747 1.6167 4.5430
H -3.2166 1.4511 4.1677
H -4.0782 1.0330 1.8651
H -1.1797 1.9505 -1.4532
H -2.6609 2.7530 -1.3372
H 0.0605 0.0396 -2.5451
H 1.4562 -0.0946 -4.6075
H 4.9250 -0.3433 -2.4287
H 3.6910 -0.2405 -0.2753

Rotational constants (GHz): 0.483, 0.213, 0.178